Computed reaction enthalpies from bond strengths (gas phase, 298.15 K, bond dissociation enthalpies in kJ/mol, ±3 kJ/mol)

O=C(NC1CCCCCS1)n1cnc2ccccc21 + chloromethane (CCl) -> methane (C) + O=C(NC1CCCCCS1)n1cnc2cc(Cl)ccc21; broken H-C in O=C(NC1CCCCCS1)n1cnc2ccccc21 474.0, C-Cl in chloromethane (CCl) 349.7; formed H-C in methane (C) 438.0, C-Cl in O=C(NC1CCCCCS1)n1cnc2cc(Cl)ccc21 401.7; ΔH 823.7 - 839.7 = -16.0 kJ/mol